A molecule relaxed and distorted, calculated positions (Å). Atoms in the order of the SMILES, hydrogens last

C=C(C)[C@@H]1C(=O)NC(=O)[C@H]1C(F)F

Relaxed:
atom x y z
C1 0.607 2.102 -1.472
C2 0.166 1.456 -0.392
C3 0.164 2.068 0.977
C4 -0.355 0.047 -0.505
C5 -1.711 -0.107 0.182
O6 -2.709 0.530 -0.023
N7 -1.600 -1.124 1.121
C8 -0.356 -1.709 1.196
O9 -0.038 -2.610 1.927
C10 0.532 -1.007 0.178
C11 1.098 -2.034 -0.774
F12 1.906 -1.427 -1.677
F13 0.085 -2.615 -1.473
H14 1.000 3.106 -1.396
H15 0.586 1.643 -2.450
H16 0.651 3.041 0.968
H17 0.683 1.437 1.702
H18 -0.859 2.201 1.335
H19 -0.503 -0.200 -1.556
H20 -2.376 -1.420 1.691
H21 1.371 -0.558 0.710
H22 1.656 -2.819 -0.269

621 meV higher:
atom x y z
C1 0.607 2.102 -1.472
C2 0.166 1.456 -0.392
C3 0.164 2.068 0.977
C4 -0.355 0.047 -0.505
C5 -1.711 -0.107 0.182
O6 -2.709 0.530 -0.023
N7 -1.600 -1.124 1.121
C8 -0.388 -1.618 1.122
O9 -0.038 -2.610 1.927
C10 0.532 -1.007 0.178
C11 1.098 -2.034 -0.774
F12 1.906 -1.427 -1.677
F13 0.085 -2.615 -1.473
H14 1.000 3.106 -1.396
H15 0.586 1.643 -2.450
H16 0.651 3.041 0.968
H17 0.683 1.437 1.702
H18 -0.859 2.201 1.335
H19 -0.503 -0.200 -1.556
H20 -2.376 -1.420 1.691
H21 1.371 -0.558 0.710
H22 1.656 -2.819 -0.269